Reaction enthalpies from bond strengths, computed (isolated molecules, 298.15 K, bond dissociation enthalpies in kJ/mol, from a machine-learned potential, ±1.8 kJ/mol)

O=[N+]([O-])CBr + hydrogen bromide, Br → bromine, BrBr + nitromethane, C[N+](=O)[O-]: ΔH 15 kJ/mol
  broken: Br-C in O=[N+]([O-])CBr 265, Br-H in hydrogen bromide, Br 365
  formed: Br-Br in bromine, BrBr 192, C-H in nitromethane, C[N+](=O)[O-] 423